**Bond dissociation enthalpies, calculated (isolated molecules, 298.15 K, ±1.9 kJ/mol)**

CS(=O)CC(N)C#N:

| bond | radicals formed | bond dissociation enthalpy (kJ/mol) |
| --- | --- | --- |
| C-S | methyl radical ([CH3]) + N#CC(N)C[S]=O | 229 |
| C-S | C[S]=O + [CH2]C(N)C#N | 227 |
| C-C | [CH2]S(C)=O + N#C[CH]N | 305 |
| C-N | CS(=O)C[CH]C#N + amino radical ([NH2]) | 320 |
| C-C | CS(=O)C[CH]N + [C]#N | 443 |
| C-H | [CH2]S(=O)CC(N)C#N + hydrogen atom ([H]) | 424 |
| C-H | CS(=O)[CH]C(N)C#N + hydrogen atom ([H]) | 420 |
| C-H | CS(=O)C[C](N)C#N + hydrogen atom ([H]) | 324 |
| N-H | CS(=O)CC([NH])C#N + hydrogen atom ([H]) | 432 |

Cc1cc(N)[nH]n1:

| bond | radicals formed | bond dissociation enthalpy (kJ/mol) |
| --- | --- | --- |
| C-C | methyl radical ([CH3]) + Nc1c[c]n[nH]1 | 455 |
| C-N | Cc1c[c][nH]n1 + amino radical ([NH2]) | 453 |
| C-H | [CH2]c1cc(N)[nH]n1 + hydrogen atom ([H]) | 384 |
| C-H | Cc1[c]c(N)[nH]n1 + hydrogen atom ([H]) | 503 |
| N-H | Cc1cc([NH])[nH]n1 + hydrogen atom ([H]) | 351 |
| N-H | CC1=N[N]C(N)=C1 + hydrogen atom ([H]) | 374 |

BrC1CCO1:

| bond | radicals formed | bond dissociation enthalpy (kJ/mol) |
| --- | --- | --- |
| C-Br | bromine atom ([Br]) + [CH]1CCO1 | 292 |
| C-H | Br[C]1CCO1 + hydrogen atom ([H]) | 401 |
| C-H | BrC1[CH]CO1 + hydrogen atom ([H]) | 422 |
| C-H | BrC1C[CH]O1 + hydrogen atom ([H]) | 411 |

CCC1C=CCCC1:

| bond | radicals formed | bond dissociation enthalpy (kJ/mol) |
| --- | --- | --- |
| C-C | methyl radical ([CH3]) + [CH2]C1C=CCCC1 | 376 |
| C-C | ethyl radical ([CH2]C) + [CH]1C=CCCC1 | 303 |
| C-H | [CH2]CC1C=CCCC1 + hydrogen atom ([H]) | 424 |
| C-H | C[CH]C1C=CCCC1 + hydrogen atom ([H]) | 414 |
| C-H | CC[C]1C=CCCC1 + hydrogen atom ([H]) | 343 |
| C-H | CCC1[C]=CCCC1 + hydrogen atom ([H]) | 457 |
| C-H | CCC1C=[C]CCC1 + hydrogen atom ([H]) | 456 |
| C-H | CCC1C=C[CH]CC1 + hydrogen atom ([H]) | 353 |
| C-H | CCC1C=CC[CH]C1 + hydrogen atom ([H]) | 413 |
| C-H | CCC1[CH]CCC=C1 + hydrogen atom ([H]) | 415 |

CSc1cc(F)cc(-c2ccccc2)c1:

| bond | radicals formed | bond dissociation enthalpy (kJ/mol) |
| --- | --- | --- |
| C-S | methyl radical ([CH3]) + Fc1cc([S])cc(-c2ccccc2)c1 | 286 |
| C-S | C[S] + Fc1c[c]cc(-c2ccccc2)c1 | 363 |
| C-F | CSc1c[c]cc(-c2ccccc2)c1 + fluorine atom ([F]) | 529 |
| C-C | CSc1c[c]cc(F)c1 + phenyl radical ([c]1ccccc1) | 495 |
| C-H | [CH2]Sc1cc(F)cc(-c2ccccc2)c1 + hydrogen atom ([H]) | 394 |
| C-H | CSc1[c]c(F)cc(-c2ccccc2)c1 + hydrogen atom ([H]) | 481 |
| C-H | CSc1cc(F)[c]c(-c2ccccc2)c1 + hydrogen atom ([H]) | 485 |
| C-H | CSc1cc(F)cc(-c2[c]cccc2)c1 + hydrogen atom ([H]) | 471 |
| C-H | CSc1cc(F)cc(-c2c[c]ccc2)c1 + hydrogen atom ([H]) | 471 |
| C-H | CSc1cc(F)cc(-c2cc[c]cc2)c1 + hydrogen atom ([H]) | 473 |
| C-H | CSc1[c]c(-c2ccccc2)cc(F)c1 + hydrogen atom ([H]) | 473 |

N#CC1(C(F)(F)F)CCc2cnccc21:

| bond | radicals formed | bond dissociation enthalpy (kJ/mol) |
| --- | --- | --- |
| C-C | [C]#N + FC(F)(F)[C]1CCc2cnccc21 | 434 |
| C-C | N#C[C]1CCc2cnccc21 + F[C](F)F | 319 |
| C-F | N#CC1([C](F)F)CCc2cnccc21 + fluorine atom ([F]) | 530 |
| C-H | N#CC1(C(F)(F)F)[CH]Cc2cnccc21 + hydrogen atom ([H]) | 416 |
| C-H | N#CC1(C(F)(F)F)C[CH]c2cnccc21 + hydrogen atom ([H]) | 371 |
| C-H | N#CC1(C(F)(F)F)CCc2[c]nccc21 + hydrogen atom ([H]) | 449 |
| C-H | N#CC1(C(F)(F)F)CCc2cn[c]cc21 + hydrogen atom ([H]) | 452 |
| C-H | N#CC1(C(F)(F)F)CCc2cnc[c]c21 + hydrogen atom ([H]) | 480 |